# Computed enthalpies of isomers (gas phase, 298.15 K, ±0.011 eV)

## C11H19BrClN3O4S

{"isomer": "N[C@@H]1C[C@@H](Br)NCO[C@]1(O/C(CCO)=N/O)S[C@@H]1C[C@H]1Cl", "relative_enthalpy_ev": 0.000}
{"isomer": "N[C@@H]1C[C@@H](Br)NCO[C@@]1(O/C(CCO)=N\\O)S[C@H]1C[C@@H]1Cl", "relative_enthalpy_ev": 0.014}
{"isomer": "N[C@@H]1C[C@@H](Br)NCO[C@@]1(O/C(CCO)=N\\O)S[C@@H]1C[C@@H]1Cl", "relative_enthalpy_ev": 0.028}
{"isomer": "N[C@@H]1C[C@H](Br)NCO[C@@]1(O/C(CCO)=N/O)S[C@H]1C[C@H]1Cl", "relative_enthalpy_ev": 0.141}

## C6H10BrN3O3S

{"isomer": "O=[N+]([O-])[C@@H]1N[C@@H](Br)[C@@H]2NC[C@]2(O)[C@@H]1S", "relative_enthalpy_ev": 0.000}
{"isomer": "O=[N+]([O-])[C@@H]1N[C@H](Br)[C@@H]2NC[C@]2(O)[C@H]1S", "relative_enthalpy_ev": 0.048}
{"isomer": "O=[N+]([O-])[C@@H]1N[C@@H](Br)[C@H]2NC[C@@]2(O)[C@H]1S", "relative_enthalpy_ev": 0.094}
{"isomer": "O=[N+]([O-])[C@@H]1N[C@H](Br)[C@@H]2NC[C@@]2(O)[C@@H]1S", "relative_enthalpy_ev": 0.711}

## C5H9NO2S

{"isomer": "CS/C(C[C@@H]1CO1)=N/O", "relative_enthalpy_ev": 0.000}
{"isomer": "CS/C(C[C@@H]1CO1)=N\\O", "relative_enthalpy_ev": 0.121}

## C13H14O4

{"isomer": "O=C(O)C[C@@H]1C(=O)OC[C@H]1Cc1ccccc1", "relative_enthalpy_ev": 0.000}
{"isomer": "O=C(O)C[C@@H]1C(=O)OC[C@@H]1Cc1ccccc1", "relative_enthalpy_ev": 0.004}